Geometry of NCCCCCCC(F)(F)F, C7H14F3N (calculated, isolated molecules, Å, at the energy minimum)

25
NCCCCCCC(F)(F)F C7H14F3N
H -1.253 -0.771 -0.010
H 0.609 2.293 -4.841
H -0.678 1.363 -4.519
H -1.265 -0.253 3.051
H 1.424 2.090 -2.624
H 0.749 -1.634 1.207
H 1.269 0.487 -3.331
C 0.702 1.371 -3.014
H 0.976 -0.062 1.950
F -0.933 -2.100 4.800
C -0.743 -1.130 2.667
N -0.026 2.016 -4.105
C -0.255 0.973 -1.905
C 0.454 0.316 -0.731
F 0.568 -2.911 3.484
F 0.860 -0.979 4.389
H -1.036 0.797 0.740
H 1.207 1.002 -0.331
H -1.494 -1.833 2.306
C -0.497 -0.087 0.386
C -0.060 -1.780 3.835
H -0.795 1.861 -1.573
H 0.997 -0.568 -1.078
H -1.003 0.283 -2.309
C 0.222 -0.745 1.555

Rotational constants (GHz): 4.024, 0.259, 0.256